Reaction thermochemistry, calculated (isolated molecules, 298.15 K, machine-learned potential, ±3 kJ/mol):

reaction: ΔH (kJ/mol), ΔG (kJ/mol), log10 K
C#Cc1cnc(C#C)cn1 + hydrogen ([H][H]) → C#Cc1cnc(C=C)cn1: -187.1, -151.3, 26.5
C#Cc1cnc(C#C)cn1 + chlorine (ClCl) → C#Cc1cnc(C#C)c(Cl)n1 + hydrogen chloride (Cl): -119.7, -119.2, 20.9
C#Cc1cnc(C#N)cn1 + chlorine (ClCl) → C#Cc1ncc(C#N)nc1Cl + hydrogen chloride (Cl): -116.7, -114.6, 20.1
C#Cc1cnc(C#N)cn1 + hydrogen ([H][H]) → C=Cc1cnc(C#N)cn1: -189.6, -152.1, 26.7
C#Cc1cnc(C(C)=O)cn1 + hydrogen cyanide (C#N) → C#Cc1cnc(C(C)(O)C#N)cn1: -37.2, 11.9, -2.1
C#Cc1cnc(C(C)=O)cn1 + chlorine (ClCl) → C#Cc1cnc(C(=O)CCl)cn1 + hydrogen chloride (Cl): -99.2, -96.2, 16.8
C#Cc1cnc(C=C)cn1 + water (O) → C#Cc1cnc(C(C)O)cn1: -43.0, 3.9, -0.7
C#Cc1cnc(C=C)cn1 + nitric acid (O[N+](=O)[O-]) → C#Cc1cnc(C=C)c([N+](=O)[O-])n1 + water (O): -98.1, -94.1, 16.5
C#Cc1cnc(C=O)cn1 + chlorine (ClCl) → C#Cc1cnc(C=O)c(Cl)n1 + hydrogen chloride (Cl): -107.4, -105.2, 18.4
C#Cc1cnc(C=O)cn1 + nitric acid (O[N+](=O)[O-]) → C#Cc1cnc(C=O)c([N+](=O)[O-])n1 + water (O): -84.9, -79.5, 13.9
C#Cc1cnc(CN)cn1 + methane (C) → acetylene (C#C) + Cc1cnc(CN)cn1: 15.5, 13.9, -2.4
C#Cc1cnc(CN)cn1 + chlorine (ClCl) → C#Cc1ncc(CN)nc1Cl + hydrogen chloride (Cl): -122.0, -119.7, 21.0
C#Cc1cnc(Cc2ccccc2)cn1 + hydrogen ([H][H]) → C=Cc1cnc(Cc2ccccc2)cn1: -185.0, -147.4, 25.8